**Bond dissociation enthalpy by substituent (computed, gas phase, 298.15 K, from a machine-learned potential, ±0.5 kcal/mol)**

substituent     molecule                         product                                   bond dissociation enthalpy (kcal/mol)
ethyl           CCCCC(C)O[N+](=O)[O-]            CC[CH]CC(C)O[N+](=O)[O-] + [H]            99.3
methylsulfonyl  CC(CCS(C)(=O)=O)O[N+](=O)[O-]    CC(C[CH]S(C)(=O)=O)O[N+](=O)[O-] + [H]    100.7
ethynyl         C#CCCC(C)O[N+](=O)[O-]           C#C[CH]CC(C)O[N+](=O)[O-] + [H]           90.0
methyl          CCCC(C)O[N+](=O)[O-]             C[CH]CC(C)O[N+](=O)[O-] + [H]             99.1
benzyl          CC(CCCc1ccccc1)O[N+](=O)[O-]     CC(C[CH]Cc1ccccc1)O[N+](=O)[O-] + [H]     98.4
H               CCC(C)O[N+](=O)[O-]              [CH2]CC(C)O[N+](=O)[O-] + [H]             101.9
aminomethyl     CC(CCCN)O[N+](=O)[O-]            CC(C[CH]CN)O[N+](=O)[O-] + [H]            99.2
nitro           CC(CC[N+](=O)[O-])O[N+](=O)[O-]  CC(C[CH][N+](=O)[O-])O[N+](=O)[O-] + [H]  97.1

substituent    molecule                 product                            bond dissociation enthalpy (kcal/mol)
hydroxymethyl  CC(CCO)CC(F)(F)F         [CH2]C(CCO)CC(F)(F)F + [H]         102.1
isopropyl      CC(C)CC(C)CC(F)(F)F      [CH2]C(CC(C)C)CC(F)(F)F + [H]      102.1
carbamoyl      CC(CC(N)=O)CC(F)(F)F     [CH2]C(CC(N)=O)CC(F)(F)F + [H]     102.0
carboxy        CC(CC(=O)O)CC(F)(F)F     [CH2]C(CC(=O)O)CC(F)(F)F + [H]     102.5
dimethylamino  CC(CN(C)C)CC(F)(F)F      [CH2]C(CN(C)C)CC(F)(F)F + [H]      102.0
fluoro         CC(CF)CC(F)(F)F          [CH2]C(CF)CC(F)(F)F + [H]          102.1
benzyl         CC(CCc1ccccc1)CC(F)(F)F  [CH2]C(CCc1ccccc1)CC(F)(F)F + [H]  101.5
methoxy        COCC(C)CC(F)(F)F         [CH2]C(COC)CC(F)(F)F + [H]         101.9

substituent                molecule                            product                                    bond dissociation enthalpy (kcal/mol)
carboxy                    O=C(O)CC(=O)OP(=O)(O)O              [CH2]C(=O)O + O=[C]OP(=O)(O)O              89.9
propynyl                   CC#CCC(=O)OP(=O)(O)O                [CH2]C#CC + O=[C]OP(=O)(O)O                82.5
2-thienyl                  O=C(Cc1cccs1)OP(=O)(O)O             O=[C]OP(=O)(O)O + [CH2]c1cccs1             79.6
methyl                     CCC(=O)OP(=O)(O)O                   [CH2]C + O=[C]OP(=O)(O)O                   96.5
formyl                     O=CCC(=O)OP(=O)(O)O                 [CH2]C=O + O=[C]OP(=O)(O)O                 86.9
4-(trifluoromethyl)phenyl  O=C(Cc1ccc(C(F)(F)F)cc1)OP(=O)(O)O  O=[C]OP(=O)(O)O + [CH2]c1ccc(C(F)(F)F)cc1  82.5
4-chlorophenyl             O=C(Cc1ccc(Cl)cc1)OP(=O)(O)O        O=[C]OP(=O)(O)O + [CH2]c1ccc(Cl)cc1        83.0
dimethylphosphino          CP(C)CC(=O)OP(=O)(O)O               [CH2]P(C)C + O=[C]OP(=O)(O)O               93.9